## Bond strengths, computed (gas phase, 298.15 K, some bonds left out, ±2 kJ/mol)

### CN(C)C1CC1Cn1cccn1

| bond | radicals formed | bond dissociation enthalpy (kJ/mol) |
| --- | --- | --- |
| C-N | [CH3] + C[N]C1CC1Cn1cccn1 | 317.3 |
| C-N | C[N]C + [CH]1CC1Cn1cccn1 | 381.1 |
| C-H | CN(C)C1CC1[CH]n1cccn1 + [H] | 385.9 |
| C-H | [CH2]N(C)C1CC1Cn1cccn1 + [H] | 392.2 |
| C-N | [CH2]C1CC1N(C)C + C1=C[N]N=C1 | 394.3 |
| C-C | CN(C)C1[CH]C1 + [CH2]n1cccn1 | 395.5 |
| C-H | CN(C)[C]1CC1Cn1cccn1 + [H] | 410.2 |
| C-H | CN(C)C1C[C]1Cn1cccn1 + [H] | 453.3 |
| C-H | CN(C)C1[CH]C1Cn1cccn1 + [H] | 458.2 |
| C-H | CN(C)C1CC1Cn1cc[c]n1 + [H] | 490.8 |
| C-H | CN(C)C1CC1Cn1[c]ccn1 + [H] | 499.0 |
| C-H | CN(C)C1CC1Cn1c[c]cn1 + [H] | 503.4 |

### O=[N+]([O-])c1ccc(C(F)F)nc1

| bond | radicals formed | bond dissociation enthalpy (kJ/mol) |
| --- | --- | --- |
| C-N | O=[N+][O-] + FC(F)c1cc[c]cn1 | 297.0 |
| C-H | O=[N+]([O-])c1ccc([C](F)F)nc1 + [H] | 390.6 |
| C-C | O=[N+]([O-])c1cc[c]nc1 + F[CH]F | 424.1 |
| C-F | O=[N+]([O-])c1ccc([CH]F)nc1 + [F] | 442.6 |
| C-H | O=[N+]([O-])c1[c]nc(C(F)F)cc1 + [H] | 462.5 |
| C-H | O=[N+]([O-])c1c[c]c(C(F)F)nc1 + [H] | 482.4 |
| C-H | O=[N+]([O-])c1[c]cc(C(F)F)nc1 + [H] | 484.3 |

### COC(O)(CO)C(F)(F)F

| bond | radicals formed | bond dissociation enthalpy (kJ/mol) |
| --- | --- | --- |
| C-C | CO[C](O)C(F)(F)F + [CH2]O | 362.8 |
| C-O | [CH3] + [O]C(O)(CO)C(F)(F)F | 364.8 |
| C-O | C[O] + OC[C](O)C(F)(F)F | 373.3 |
| C-C | CO[C](O)CO + F[C](F)F | 393.8 |
| C-H | COC(O)([CH]O)C(F)(F)F + [H] | 402.4 |
| C-O | [CH2]C(O)(OC)C(F)(F)F + [OH] | 404.1 |
| C-O | CO[C](CO)C(F)(F)F + [OH] | 415.9 |
| C-H | [CH2]OC(O)(CO)C(F)(F)F + [H] | 415.9 |
| O-H | COC(O)(C[O])C(F)(F)F + [H] | 450.1 |
| O-H | COC([O])(CO)C(F)(F)F + [H] | 462.2 |
| C-F | COC(O)(CO)[C](F)F + [F] | 525.0 |

### C=CC1CCCC(C(N)=O)N1

| bond | radicals formed | bond dissociation enthalpy (kJ/mol) |
| --- | --- | --- |
| C-H | C=C[C]1CCCC(C(N)=O)N1 + [H] | 329.8 |
| C-C | C=CC1CCC[CH]N1 + N[C]=O | 342.6 |
| N-H | C=CC1CCCC(C(N)=O)[N]1 + [H] | 395.2 |
| C-C | [CH]=C + NC(=O)C1CCC[CH]N1 | 397.3 |
| C-H | C=CC1C[CH]CC(C(N)=O)N1 + [H] | 415.7 |
| C-N | C=CC1CCCC([C]=O)N1 + [NH2] | 416.5 |
| C-H | C=CC1CC[CH]C(C(N)=O)N1 + [H] | 422.1 |
| C-H | C=CC1[CH]CCC(C(N)=O)N1 + [H] | 422.2 |
| C-H | C=[C]C1CCCC(C(N)=O)N1 + [H] | 458.3 |
| C-H | [CH]=CC1CCCC(C(N)=O)N1 + [H] | 465.3 |
| N-H | C=CC1CCCC(C([NH])=O)N1 + [H] | 484.7 |

### NS(=O)(=O)c1nnn[nH]1

| bond | radicals formed | bond dissociation enthalpy (kJ/mol) |
| --- | --- | --- |
| N-S | [NH2] + O=[S](=O)c1nnn[nH]1 | 342.9 |
| C-S | N[S](=O)=O + [c]1nnn[nH]1 | 362.1 |
| N-H | [NH]S(=O)(=O)c1nnn[nH]1 + [H] | 460.5 |
| N-H | NS(=O)(=O)C1=NN=N[N]1 + [H] | 480.4 |

### [N-]=[N+]=NC=CCO

| bond | radicals formed | bond dissociation enthalpy (kJ/mol) |
| --- | --- | --- |
| C-H | [N-]=[N+]=NC=C[CH]O + [H] | 312.8 |
| C-O | [CH2]C=CN=[N+]=[N-] + [OH] | 317.8 |
| C-N | [N]=[N+]=[N-] + [CH]=CCO | 360.7 |
| C-C | [CH]=CN=[N+]=[N-] + [CH2]O | 414.9 |
| O-H | [N-]=[N+]=NC=CC[O] + [H] | 442.0 |
| C-H | [N-]=[N+]=N[C]=CCO + [H] | 453.3 |
| C-H | [N-]=[N+]=NC=[C]CO + [H] | 469.5 |

### C=CCNS(=O)(=O)CC(=O)OC

| bond | radicals formed | bond dissociation enthalpy (kJ/mol) |
| --- | --- | --- |
| C-S | C=CCN[S](=O)=O + [CH2]C(=O)OC | 289.0 |
| C-N | [CH2]C=C + COC(=O)CS([NH])(=O)=O | 323.0 |
| N-S | C=CC[NH] + COC(=O)C[S](=O)=O | 327.0 |
| C-H | C=C[CH]NS(=O)(=O)CC(=O)OC + [H] | 338.2 |
| C-O | C=CCNS(=O)(=O)CC([O])=O + [CH3] | 378.3 |
| C-C | [CH2]S(=O)(=O)NCC=C + CO[C]=O | 395.3 |
| C-C | [CH]=C + [CH2]NS(=O)(=O)CC(=O)OC | 401.6 |
| C-H | C=CCNS(=O)(=O)[CH]C(=O)OC + [H] | 412.3 |
| C-H | [CH2]OC(=O)CS(=O)(=O)NCC=C + [H] | 419.6 |
| C-O | C=CCNS(=O)(=O)C[C]=O + C[O] | 426.0 |
| N-H | C=CC[N]S(=O)(=O)CC(=O)OC + [H] | 435.9 |
| C-H | C=[C]CNS(=O)(=O)CC(=O)OC + [H] | 457.5 |
| C-H | [CH]=CCNS(=O)(=O)CC(=O)OC + [H] | 467.1 |

### BrC1CCN(C2CC2)CC1

| bond | radicals formed | bond dissociation enthalpy (kJ/mol) |
| --- | --- | --- |
| C-Br | [Br] + [CH]1CCN(C2CC2)CC1 | 302.3 |
| C-N | BrC1CC[N]CC1 + [CH]1CC1 | 386.5 |
| C-H | BrC1C[CH]N(C2CC2)CC1 + [H] | 390.1 |
| C-H | Br[C]1CCN(C2CC2)CC1 + [H] | 408.7 |
| C-H | BrC1CCN([C]2CC2)CC1 + [H] | 417.4 |
| C-H | BrC1CCN(C2[CH]C2)CC1 + [H] | 458.3 |